# Reaction energies, computed (gas phase, 298.15 K, machine-learned potential, ±0.03 eV)

| reaction | reaction enthalpy (eV) | ΔG (eV) |
| --- | --- | --- |
| C=CCOC(=O)CC(=C)C + ClCl (chlorine) → C=CCOC(=O)C(Cl)C(=C)C + Cl (hydrogen chloride) | -1.108 | -1.081 |
| C=CCOC(=O)CC(=C)C + O (water) → C=CCOC(=O)CC(C)(C)O | -0.687 | -0.168 |
| CC(=O)C1CCCC1C + ClCl (chlorine) → CC(=O)C1CCC(Cl)C1C + Cl (hydrogen chloride) | -1.410 | -1.370 |
| CC(=O)C1CCCC1C + NO (hydroxylamine) → CC(=NO)C1CCCC1C + O (water) | -0.448 | -0.390 |
| NC(=O)C=C=O + C (methane) → C=C=O (ketene) + CC(N)=O (acetamide) | 0.196 | 0.091 |
| NC(=O)C=C=O + O (water) → N (ammonia) + O=C=CC(=O)O | -0.001 | 0.017 |